Interaction energies, computed (isolated molecules, molecules kept rigid in the shapes that they have in contact, zero with the same shapes far apart, ±0.4 kJ/mol):

NO (hydroxylamine) and N#N (nitrogen), H···N:

distance (Å)  interaction energy (kJ/mol)
1.90          -0.7
2.10          -5.9
2.30          -6.9
2.50          -6.4
2.70          -5.4
3.00          -3.8
3.30          -2.6
3.80          -1.4
4.30          -0.7
5.30          -0.3
6.30          -0.1
8.30          0.0

CB(C)CC#N and C#N (hydrogen cyanide), N···H:

distance (Å)  interaction energy (kJ/mol)
1.73          -13.8
1.93          -24.5
2.13          -26.9
2.33          -25.6
2.53          -22.9
2.83          -18.6
3.13          -14.9
3.63          -10.4
4.13          -7.6
5.13          -4.4
6.13          -2.8
8.13          -1.4

C=CCC(O)O and ClC(Cl)Cl (chloroform), O···Cl:

distance (Å)  interaction energy (kJ/mol)
3.04          -12.4
3.24          -19.5
3.44          -21.2
3.64          -20.1
3.84          -17.8
4.14          -13.9
4.44          -10.3
4.94          -6.1
5.44          -3.6
6.44          -1.3
7.44          -0.5
9.44          -0.1

C/C(O)=C/F and F (hydrogen fluoride), O···H:

distance (Å)  interaction energy (kJ/mol)
1.34          -2.8
1.54          -27.9
1.74          -32.9
1.94          -30.4
2.14          -25.7
2.44          -18.7
2.74          -13.2
3.24          -7.5
3.74          -4.4
4.74          -1.8
5.74          -0.8
7.74          -0.3

C[C@@H](O)S and CO (methanol), S···H:

distance (Å)  interaction energy (kJ/mol)
2.12          -18.1
2.32          -32.9
2.52          -36.5
2.72          -34.3
2.92          -29.8
3.22          -22.3
3.52          -15.7
4.02          -8.4
4.52          -4.5
5.52          -1.4
6.52          -0.4
8.52          -0.1

CN(C)C (trimethylamine) and CSSC (dimethyl disulfide), C···S:

distance (Å)  interaction energy (kJ/mol)
3.24          -7.7
3.44          -15.4
3.64          -17.2
3.84          -16.2
4.04          -14.1
4.34          -10.8
4.64          -7.9
5.14          -4.6
5.64          -2.7
6.64          -1.1
7.64          -0.5
9.64          -0.1